# Conformers (computed, gas phase, atoms numbered as in the SMILES, hydrogens last, ±0.4 kJ/mol)

## N#CC/C=C/C=O

conformer	shape	ΔE (kJ/mol)
1	C2-C3-C4-C5 0°; C4-C5-C6-O7 -180°	0.00
2	C2-C3-C4-C5 -124°; C4-C5-C6-O7 180°	2.79
3	C2-C3-C4-C5 0°; C4-C5-C6-O7 0°	4.07
4	C2-C3-C4-C5 -123°; C4-C5-C6-O7 6°	10.66

## CC(C)[C@@H](CC[C@]12CCCC[C@@H]1CCS2)c1ncc[nH]1

conformer	shape	ΔE (kJ/mol)
1	C1-C2-C4-C5 51°; C2-C4-C5-C6 56°; C4-C5-C6-C7 180°; C5-C6-C7-C8 -56°; C2-C4-C16-N17 -46°; C6 on C7 axial; S15 on C7 equatorial; C13 on C12 equatorial	0.00
2	C1-C2-C4-C5 -180°; C2-C4-C5-C6 -55°; C4-C5-C6-C7 -164°; C5-C6-C7-C8 -54°; C2-C4-C16-N17 -73°; C6 on C7 axial; S15 on C7 equatorial; C13 on C12 equatorial	4.44
3	C1-C2-C4-C5 178°; C2-C4-C5-C6 -141°; C4-C5-C6-C7 -66°; C5-C6-C7-C8 -43°; C2-C4-C16-N17 -71°; C6 on C7 axial; S15 on C7 equatorial; C13 on C12 equatorial	7.15
4	C1-C2-C4-C5 59°; C2-C4-C5-C6 180°; C4-C5-C6-C7 169°; C5-C6-C7-C8 179°; C2-C4-C16-N17 -67°; C6 on C7 axial; S15 on C7 equatorial; C13 on C12 equatorial	7.90
5	C1-C2-C4-C5 175°; C2-C4-C5-C6 -58°; C4-C5-C6-C7 -168°; C5-C6-C7-C8 -56°; C2-C4-C16-N17 91°; C6 on C7 axial; S15 on C7 equatorial; C13 on C12 equatorial	8.28

## CC(=O)NCC(C)(C)C(F)(F)F

conformer	shape	ΔE (kJ/mol)
1	C1-C2-N4-C5 179°; C2-N4-C5-C6 102°; N4-C5-C6-C7 -169°; C5-C6-C9-F10 61°	0.00
2	C1-C2-N4-C5 180°; C2-N4-C5-C6 101°; N4-C5-C6-C7 -169°; C5-C6-C9-F10 180°	0.74
3	C1-C2-N4-C5 -175°; C2-N4-C5-C6 -102°; N4-C5-C6-C7 -61°; C5-C6-C9-F10 -60°	4.72
4	C1-C2-N4-C5 177°; C2-N4-C5-C6 101°; N4-C5-C6-C7 -64°; C5-C6-C9-F10 179°	4.75
5	C1-C2-N4-C5 180°; C2-N4-C5-C6 110°; N4-C5-C6-C7 52°; C5-C6-C9-F10 64°	11.93

## O=CC(C=O)CC(F)(F)F

conformer	shape	ΔE (kJ/mol)
1	O1-C2-C3-C4 129°; C2-C3-C4-O5 67°; C2-C3-C6-C7 -163°; C3-C6-C7-F8 -58°	0.00
2	O1-C2-C3-C4 -19°; C2-C3-C4-O5 134°; C2-C3-C6-C7 77°; C3-C6-C7-F8 178°	4.68
3	O1-C2-C3-C4 64°; C2-C3-C4-O5 121°; C2-C3-C6-C7 143°; C3-C6-C7-F8 -64°	5.69
4	O1-C2-C3-C4 -3°; C2-C3-C4-O5 -116°; C2-C3-C6-C7 -144°; C3-C6-C7-F8 63°	5.89
5	O1-C2-C3-C4 8°; C2-C3-C4-O5 160°; C2-C3-C6-C7 -55°; C3-C6-C7-F8 -173°	10.67